**Calculated conformers (isolated molecules, atoms numbered as in the SMILES, hydrogens last, ±0.4 kJ/mol)**

**CC(=O)Nc1ncnc2c([C@H](O)CC(C)(C)[C@H]3CS3)cccc12**

| conformer | shape | relative energy (kJ/mol) |
| --- | --- | --- |
| 1 | C1-C2-N4-C5 0°; C2-N4-C5-N6 -1°; C9-C10-C11-O12 50°; C10-C11-O12-H30 -55°; C10-C11-C13-C14 -176°; hydrogen bond O12-H···N8 1.99 Å | 0.00 |
| 2 | C1-C2-N4-C5 -1°; C2-N4-C5-N6 -2°; C9-C10-C11-O12 50°; C10-C11-O12-H30 -55°; C10-C11-C13-C14 -178°; hydrogen bond O12-H···N8 1.98 Å | 2.39 |
| 3 | C1-C2-N4-C5 -2°; C2-N4-C5-N6 -2°; C9-C10-C11-O12 57°; C10-C11-O12-H30 -60°; C10-C11-C13-C14 -61°; hydrogen bond O12-H···N8 2.09 Å | 2.44 |
| 4 | C1-C2-N4-C5 164°; C2-N4-C5-N6 -129°; C9-C10-C11-O12 48°; C10-C11-O12-H30 -56°; C10-C11-C13-C14 -177°; hydrogen bond O12-H···N8 2.00 Å | 7.60 |
| 5 | C1-C2-N4-C5 163°; C2-N4-C5-N6 -130°; C9-C10-C11-O12 47°; C10-C11-O12-H30 -55°; C10-C11-C13-C14 -179°; hydrogen bond O12-H···N8 1.98 Å | 7.77 |

**O=[N+]([O-])CSSCCl**

| conformer | shape | relative energy (kJ/mol) |
| --- | --- | --- |
| 1 | O1-N2-C4-S5 -93°; N2-C4-S5-S6 -85°; C4-S5-S6-C7 91°; S5-S6-C7-Cl8 65° | 0.00 |
| 2 | O1-N2-C4-S5 -151°; N2-C4-S5-S6 96°; C4-S5-S6-C7 -89°; S5-S6-C7-Cl8 78° | 1.67 |
| 3 | O1-N2-C4-S5 -75°; N2-C4-S5-S6 -79°; C4-S5-S6-C7 -91°; S5-S6-C7-Cl8 73° | 1.72 |
| 4 | O1-N2-C4-S5 -93°; N2-C4-S5-S6 -86°; C4-S5-S6-C7 90°; S5-S6-C7-Cl8 171° | 2.62 |
| 5 | O1-N2-C4-S5 -63°; N2-C4-S5-S6 -65°; C4-S5-S6-C7 -84°; S5-S6-C7-Cl8 -67° | 7.85 |

**C#CO/N=C/C(F)(F)/C=C(/CN)c1ccnnc1**

| conformer | shape | relative energy (kJ/mol) |
| --- | --- | --- |
| 1 | C2-O3-N4-C5 -172°; N4-C5-C6-F7 -127°; C5-C6-C9-C10 -68°; C9-C10-C11-N12 -1°; C10-C11-N12-H24 -60° | 0.00 |
| 2 | C2-O3-N4-C5 -176°; N4-C5-C6-F7 119°; C5-C6-C9-C10 -66°; C9-C10-C11-N12 -7°; C10-C11-N12-H24 166° | 0.04 |
| 3 | C2-O3-N4-C5 177°; N4-C5-C6-F7 118°; C5-C6-C9-C10 88°; C9-C10-C11-N12 115°; C10-C11-N12-H24 -54° | 1.43 |
| 4 | C2-O3-N4-C5 -175°; N4-C5-C6-F7 -125°; C5-C6-C9-C10 -69°; C9-C10-C11-N12 5°; C10-C11-N12-H24 -164° | 1.51 |
| 5 | C2-O3-N4-C5 -175°; N4-C5-C6-F7 -129°; C5-C6-C9-C10 -63°; C9-C10-C11-N12 118°; C10-C11-N12-H24 -56° | 2.25 |

**C#CO/N=C/C(F)(F)/C=C(\CN)c1ccnnc1**

| conformer | shape | relative energy (kJ/mol) |
| --- | --- | --- |
| 1 | C2-O3-N4-C5 176°; N4-C5-C6-F7 120°; C5-C6-C9-C10 69°; C9-C10-C11-N12 -116°; C10-C11-N12-H24 57° | 0.00 |
| 2 | C2-O3-N4-C5 179°; N4-C5-C6-F7 -124°; C5-C6-C9-C10 -78°; C9-C10-C11-N12 -99°; C10-C11-N12-H24 69° | 0.36 |
| 3 | C2-O3-N4-C5 -178°; N4-C5-C6-F7 -122°; C5-C6-C9-C10 -80°; C9-C10-C11-N12 -97°; C10-C11-N12-H24 70° | 2.40 |
| 4 | C2-O3-N4-C5 -179°; N4-C5-C6-F7 -120°; C5-C6-C9-C10 -75°; C9-C10-C11-N12 -110°; C10-C11-N12-H24 -60° | 5.45 |